**Conformers of C[C@H](F)[C@H]1CN(/C(=N/O)N(C)C)[C@H](Cl)N1, calculated (isolated molecules, atoms numbered as in the SMILES, hydrogens last, machine-learned potential, ±0.4 kJ/mol)**

| conformer | shape | ΔE (kJ/mol) |
| --- | --- | --- |
| 1 | C1-C2-C4-C5 -179°; C5-N6-C7-N8 -1°; C7-N8-O9-H23 -180°; N6-C7-N10-C11 -61° | 0.00 |
| 2 | C1-C2-C4-C5 180°; C5-N6-C7-N8 134°; C7-N8-O9-H23 -175°; N6-C7-N10-C11 -53° | 8.69 |
| 3 | C1-C2-C4-C5 -56°; C5-N6-C7-N8 -4°; C7-N8-O9-H23 180°; N6-C7-N10-C11 149° | 13.87 |
| 4 | C1-C2-C4-C5 62°; C5-N6-C7-N8 -3°; C7-N8-O9-H23 -179°; N6-C7-N10-C11 149° | 14.72 |
| 5 | C1-C2-C4-C5 59°; C5-N6-C7-N8 133°; C7-N8-O9-H23 -174°; N6-C7-N10-C11 152° | 22.24 |